Relaxed molecules, calculated positions (Å). Atoms in the order of the SMILES, hydrogens last

## FC(F)(F)[C@@H](Br)c1ccccc1

atom x y z
F1 0.12 -2.04 1.83
C2 1.13 -2.04 0.96
F3 2.16 -2.67 1.54
F4 0.76 -2.76 -0.10
C5 1.48 -0.60 0.60
Br6 3.01 -0.61 -0.60
C7 0.32 0.16 0.04
C8 -0.25 1.18 0.80
C9 -1.34 1.89 0.32
C10 -1.88 1.58 -0.92
C11 -1.31 0.57 -1.69
C12 -0.21 -0.14 -1.22
H13 1.83 -0.14 1.52
H14 0.17 1.41 1.77
H15 -1.78 2.67 0.92
H16 -2.73 2.13 -1.30
H17 -1.72 0.33 -2.66
H18 0.23 -0.92 -1.82

Angles: F1–C2–F3 107°, F1–C2–F4 108°, F1–C2–C5 109°, F3–C2–F4 108°, F3–C2–C5 112°, F4–C2–C5 113°, C2–C5–Br6 109°, C2–C5–C7 113°, Br6–C5–C7 112°, C5–C7–C8 119°, C5–C7–C12 121°, C8–C7–C12 120°, C7–C8–C9 120°, C8–C9–C10 120°, C9–C10–C11 120°, C10–C11–C12 120°, C7–C12–C11 120°

C5 [C@@H]: H13, Br6, C7 clockwise seen from C2

## N#Cc1c[nH]c2ccccc12

atom x y z
N1 3.04 1.47 2.33
C2 2.17 0.82 1.91
C3 1.11 0.05 1.38
C4 0.57 -1.08 1.94
N5 -0.44 -1.54 1.14
C6 -0.57 -0.71 0.05
C7 -1.46 -0.78 -1.03
C8 -1.36 0.21 -1.99
C9 -0.40 1.23 -1.89
C10 0.47 1.30 -0.82
C11 0.39 0.31 0.16
H12 0.84 -1.59 2.85
H13 -0.99 -2.36 1.32
H14 -2.19 -1.57 -1.11
H15 -2.02 0.19 -2.84
H16 -0.35 1.99 -2.66
H17 1.21 2.09 -0.74

Angles: N1–C2–C3 179°, C2–C3–C4 126°, C2–C3–C11 126°, C4–C3–C11 107°, C3–C4–N5 109°, C4–N5–C6 109°, N5–C6–C7 130°, N5–C6–C11 108°, C7–C6–C11 122°, C6–C7–C8 117°, C7–C8–C9 121°, C8–C9–C10 122°, C9–C10–C11 118°, C3–C11–C6 106°, C3–C11–C10 134°, C6–C11–C10 120°

## COc1ccc([C@@H](Br)CS)cc1

atom x y z
C1 3.65 1.57 -0.57
O2 2.31 2.01 -0.72
C3 1.34 1.17 -0.28
C4 1.57 -0.09 0.28
C5 0.48 -0.86 0.69
C6 -0.82 -0.40 0.57
C7 -1.96 -1.26 0.99
Br8 -2.86 -0.47 2.57
C9 -3.03 -1.48 -0.07
S10 -2.38 -2.39 -1.49
C11 -1.03 0.87 0.01
C12 0.03 1.64 -0.41
H13 4.27 2.37 -0.95
H14 3.89 1.39 0.48
H15 3.84 0.66 -1.14
H16 2.57 -0.47 0.39
H17 0.66 -1.83 1.12
H18 -1.60 -2.22 1.35
H19 -3.83 -2.09 0.33
H20 -3.45 -0.53 -0.39
H21 -1.46 -1.48 -1.85
H22 -2.04 1.26 -0.07
H23 -0.13 2.62 -0.84

Angles: C1–O2–C3 117°, O2–C3–C4 125°, O2–C3–C12 116°, C4–C3–C12 120°, C3–C4–C5 119°, C4–C5–C6 122°, C5–C6–C7 120°, C5–C6–C11 118°, C7–C6–C11 121°, C6–C7–Br8 110°, C6–C7–C9 115°, Br8–C7–C9 107°, C7–C9–S10 112°, C6–C11–C12 121°, C3–C12–C11 120°

C7 [C@@H]: H18, Br8, C9 clockwise seen from C6

## CC(=O)OC/C(O)=C\B(O)O

atom x y z
C1 2.85 1.28 1.73
C2 2.23 0.67 0.50
O3 2.84 0.03 -0.32
O4 0.92 0.91 0.45
C5 0.22 0.46 -0.74
C6 -0.16 -0.99 -0.66
O7 0.87 -1.86 -0.72
C8 -1.42 -1.44 -0.57
B9 -2.74 -0.65 -0.47
O10 -2.77 0.73 -0.54
O11 -3.88 -1.40 -0.32
H12 3.93 1.26 1.63
H13 2.56 0.68 2.59
H14 2.49 2.29 1.88
H15 -0.66 1.09 -0.79
H16 0.86 0.63 -1.60
H17 1.70 -1.37 -0.77
H18 -1.51 -2.53 -0.55
H19 -3.64 1.11 -0.46
H20 -4.69 -0.90 -0.27

Angles: C1–C2–O3 124°, C1–C2–O4 111°, O3–C2–O4 125°, C2–O4–C5 117°, O4–C5–C6 112°, C5–C6–O7 115°, C5–C6–C8 124°, O7–C6–C8 120°, C6–C8–B9 130°, C8–B9–O10 122°, C8–B9–O11 116°, O10–B9–O11 122°

C6=C8 E: O7 and B9 on opposite sides

## CP(C)/C=C/C=C/C=C/c1ccccc1

atom x y z
C1 -1.09 -0.38 -6.00
P2 -1.78 0.86 -4.82
C3 -1.01 2.36 -5.54
C4 -0.64 0.59 -3.44
C5 -1.07 0.42 -2.17
C6 -0.20 0.20 -1.04
C7 -0.66 0.02 0.22
C8 0.20 -0.22 1.35
C9 -0.27 -0.40 2.60
C10 0.51 -0.65 3.81
C11 -0.16 -0.79 5.03
C12 0.53 -1.02 6.21
C13 1.92 -1.13 6.19
C14 2.60 -0.99 4.99
C15 1.91 -0.76 3.81
H16 -0.01 -0.28 -6.10
H17 -1.55 -0.23 -6.97
H18 -1.33 -1.38 -5.65
H19 0.07 2.25 -5.67
H20 -1.46 2.57 -6.51
H21 -1.20 3.22 -4.89
H22 0.43 0.57 -3.63
H23 -2.14 0.44 -1.98
H24 0.87 0.17 -1.23
H25 -1.72 0.05 0.40
H26 1.27 -0.24 1.16
H27 -1.35 -0.36 2.74
H28 -1.24 -0.71 5.04
H29 -0.01 -1.13 7.14
H30 2.46 -1.31 7.11
H31 3.68 -1.07 4.96
H32 2.46 -0.66 2.88

Angles: C1–P2–C3 98°, C1–P2–C4 99°, C3–P2–C4 99°, P2–C4–C5 122°, C4–C5–C6 124°, C5–C6–C7 123°, C6–C7–C8 123°, C7–C8–C9 123°, C8–C9–C10 127°, C9–C10–C11 119°, C9–C10–C15 123°, C11–C10–C15 118°, C10–C11–C12 121°, C11–C12–C13 120°, C12–C13–C14 120°, C13–C14–C15 121°, C10–C15–C14 121°

C4=C5 E: P2 and C6 on opposite sides
C6=C7 E: C5 and C8 on opposite sides
C8=C9 E: C7 and C10 on opposite sides

## CC#C/C=C/C=C/[Si](C)(C)C

atom x y z
C1 -4.43 4.19 -2.33
C2 -3.41 3.46 -1.59
C3 -2.56 2.84 -0.98
C4 -1.57 2.14 -0.25
C5 -1.09 0.93 -0.60
C6 -0.06 0.24 0.15
C7 0.44 -0.97 -0.19
Si8 1.77 -1.86 0.77
C9 2.24 -0.85 2.26
C10 3.25 -2.11 -0.34
C11 1.12 -3.53 1.31
H12 -5.29 4.40 -1.70
H13 -4.03 5.14 -2.69
H14 -4.76 3.62 -3.19
H15 -1.17 2.62 0.64
H16 -1.48 0.44 -1.49
H17 0.31 0.75 1.03
H18 0.03 -1.43 -1.08
H19 2.63 0.13 1.97
H20 1.39 -0.69 2.92
H21 3.02 -1.35 2.83
H22 3.66 -1.16 -0.67
H23 2.99 -2.68 -1.23
H24 4.04 -2.65 0.19
H25 1.88 -4.09 1.84
H26 0.80 -4.12 0.45
H27 0.26 -3.42 1.97

Angles: C1–C2–C3 179°, C2–C3–C4 179°, C3–C4–C5 124°, C4–C5–C6 123°, C5–C6–C7 124°, C6–C7–Si8 124°, C7–Si8–C9 109°, C7–Si8–C10 109°, C7–Si8–C11 109°, C9–Si8–C10 110°, C9–Si8–C11 110°, C10–Si8–C11 109°

C4=C5 E: C3 and C6 on opposite sides
C6=C7 E: C5 and Si8 on opposite sides

## CCc1cc(C(C)C)on1

atom x y z
C1 1.97 2.89 -0.48
C2 0.61 2.95 0.21
C3 -0.15 1.68 0.07
C4 0.20 0.38 0.53
C5 -0.83 -0.41 0.12
C6 -1.12 -1.87 0.23
C7 -1.16 -2.51 -1.16
C8 -0.10 -2.56 1.13
O9 -1.73 0.34 -0.54
N10 -1.30 1.66 -0.57
H11 2.51 3.83 -0.35
H12 1.85 2.70 -1.54
H13 2.58 2.09 -0.06
H14 0.00 3.75 -0.21
H15 0.74 3.17 1.27
H16 1.08 0.09 1.08
H17 -2.11 -1.96 0.68
H18 -1.88 -2.01 -1.80
H19 -1.43 -3.56 -1.07
H20 -0.18 -2.44 -1.63
H21 -0.35 -3.61 1.23
H22 0.90 -2.49 0.71
H23 -0.09 -2.11 2.13

Angles: C1–C2–C3 112°, C2–C3–C4 129°, C2–C3–N10 120°, C4–C3–N10 111°, C3–C4–C5 104°, C4–C5–C6 134°, C4–C5–O9 109°, C6–C5–O9 117°, C5–C6–C7 110°, C5–C6–C8 111°, C7–C6–C8 111°, C5–O9–N10 109°, C3–N10–O9 106°

## CC(=O)O[C@@H](C=O)/C=C/C(F)(F)F

atom x y z
C1 -1.36 2.40 2.33
C2 -1.38 1.75 0.99
O3 -2.16 1.97 0.10
O4 -0.37 0.84 0.87
C5 -0.24 0.28 -0.42
C6 0.31 1.31 -1.40
O7 0.71 2.39 -1.07
C8 0.71 -0.87 -0.32
C9 0.51 -2.03 -0.94
C10 1.50 -3.14 -0.90
F11 1.92 -3.44 -2.13
F12 0.94 -4.25 -0.40
F13 2.57 -2.86 -0.16
H14 -2.27 2.96 2.48
H15 -1.24 1.65 3.11
H16 -0.50 3.07 2.38
H17 -1.21 -0.05 -0.80
H18 0.35 0.96 -2.45
H19 1.62 -0.69 0.24
H20 -0.39 -2.24 -1.51

Angles: C1–C2–O3 126°, C1–C2–O4 111°, O3–C2–O4 122°, C2–O4–C5 114°, O4–C5–C6 111°, O4–C5–C8 108°, C6–C5–C8 109°, C5–C6–O7 124°, C5–C8–C9 123°, C8–C9–C10 123°, C9–C10–F11 111°, C9–C10–F12 110°, C9–C10–F13 113°, F11–C10–F12 107°, F11–C10–F13 108°, F12–C10–F13 108°

C5 [C@@H]: H17, C6, C8 clockwise seen from O4
C8=C9 E: C5 and C10 on opposite sides